## Enthalpies of isomers of C14H18O (computed, gas phase, 298.15 K, ±0.7 kcal/mol)

| isomer | relative enthalpy (kcal/mol) |
| --- | --- |
| CC(=O)C[C@@H]1CC[C@H](c2ccccc2)C1 | 0.0 |
| C=C(C)C[C@@H](CC=O)c1ccc(C)cc1 | 17.0 |
| C=C(/C=C/C(C)(C)C)Oc1ccccc1 | 28.1 |
| CC(C)(C)/C=C/C=C\Oc1ccccc1 | 29.3 |